**Conformers (calculated, isolated molecules, atoms numbered as in the SMILES, hydrogens last, machine-learned potential, ±0.1 kcal/mol)**

**O=CCS(=O)(=O)NCCc1ccccc1**

conformer,shape,ΔE (kcal/mol)
1,O1-C2-C3-S4 -145°; C2-C3-S4-O5 47°; C3-S4-N7-C8 -99°; S4-N7-C8-C9 125°; N7-C8-C9-C10 -60°,0.00
2,O1-C2-C3-S4 -130°; C2-C3-S4-O5 175°; C3-S4-N7-C8 95°; S4-N7-C8-C9 82°; N7-C8-C9-C10 55°,0.07
3,O1-C2-C3-S4 -112°; C2-C3-S4-O5 -50°; C3-S4-N7-C8 -103°; S4-N7-C8-C9 -82°; N7-C8-C9-C10 -57°,0.18
4,O1-C2-C3-S4 -107°; C2-C3-S4-O5 -47°; C3-S4-N7-C8 -76°; S4-N7-C8-C9 -150°; N7-C8-C9-C10 -60°,0.55
5,O1-C2-C3-S4 -138°; C2-C3-S4-O5 -63°; C3-S4-N7-C8 104°; S4-N7-C8-C9 81°; N7-C8-C9-C10 57°,1.20

**CCCSCCCO**

conformer,shape,ΔE (kcal/mol)
1,C1-C2-C3-S4 65°; C2-C3-S4-C5 -175°; C3-S4-C5-C6 -64°; S4-C5-C6-C7 -57°; C5-C6-C7-O8 78°,0.00
2,C1-C2-C3-S4 180°; C2-C3-S4-C5 174°; C3-S4-C5-C6 60°; S4-C5-C6-C7 46°; C5-C6-C7-O8 50°,0.61
3,C1-C2-C3-S4 180°; C2-C3-S4-C5 73°; C3-S4-C5-C6 177°; S4-C5-C6-C7 52°; C5-C6-C7-O8 49°,0.63
4,C1-C2-C3-S4 -64°; C2-C3-S4-C5 -73°; C3-S4-C5-C6 -174°; S4-C5-C6-C7 51°; C5-C6-C7-O8 49°,0.71
5,C1-C2-C3-S4 66°; C2-C3-S4-C5 74°; C3-S4-C5-C6 177°; S4-C5-C6-C7 51°; C5-C6-C7-O8 50°,0.75

**COc1cccnc1[N+](=O)[O-]**

conformer,shape,ΔE (kcal/mol)
1,C1-O2-C3-C4 1°; N7-C8-N9-O10 -91°,0.00
2,C1-O2-C3-C4 -1°; N7-C8-N9-O10 -74°,0.01

**COC(CC(C)C)(OC)c1ccc([N+](=O)[O-])cc1**

conformer,shape,ΔE (kcal/mol)
1,C1-O2-C3-C4 59°; O2-C3-C4-C5 68°; C3-C4-C5-C6 -69°; O2-C3-O8-C9 -55°; O2-C3-C10-C11 167°,0.00
2,C1-O2-C3-C4 179°; O2-C3-C4-C5 -174°; C3-C4-C5-C6 -88°; O2-C3-O8-C9 61°; O2-C3-C10-C11 135°,0.09
3,C1-O2-C3-C4 -171°; O2-C3-C4-C5 -70°; C3-C4-C5-C6 -167°; O2-C3-O8-C9 -63°; O2-C3-C10-C11 -154°,1.25
4,C1-O2-C3-C4 60°; O2-C3-C4-C5 66°; C3-C4-C5-C6 75°; O2-C3-O8-C9 -57°; O2-C3-C10-C11 168°,2.72

**C(=N/[C@H]1NCCO1)/c1ccccc1**

conformer,shape,ΔE (kcal/mol)
1,C1-N2-C3-N4 154°; N2-C1-C8-C9 -145°,0.00
2,C1-N2-C3-N4 95°; N2-C1-C8-C9 149°,0.03
3,C1-N2-C3-N4 103°; N2-C1-C8-C9 141°,0.70
4,C1-N2-C3-N4 154°; N2-C1-C8-C9 36°,0.75

**C(=N\[C@H]1NCCO1)/c1ccccc1**

conformer,shape,ΔE (kcal/mol)
1,C1-N2-C3-N4 -134°; N2-C1-C8-C9 -179°,0.00
2,C1-N2-C3-N4 -121°; N2-C1-C8-C9 0°,0.46
3,C1-N2-C3-N4 127°; N2-C1-C8-C9 180°,0.78
4,C1-N2-C3-N4 -121°; N2-C1-C8-C9 -1°,2.41